## Binding of pairs of molecules, computed (gas phase, best geometry found, against the relaxed molecules far apart, ±0.1 kcal/mol)

pair: interaction energy (kcal/mol) | closest contact
- S[C@@H]1C=COC1 with formaldehyde, C=O: -3.5 | H···O 2.60 Å
- acetamide, CC(N)=O with cyclopentadiene, C1=CCC=C1: -5.4 | O···H 2.34 Å
- SC1CC1 with hydrogen cyanide, C#N: -3.8 | S···H 2.61 Å
- CCCN=C=N with toluene, Cc1ccccc1: -5.4 | H···H 2.54 Å

16
S[C@@H]1C=COC1 and C=O, interaction energy -3.5 kcal/mol
S 2.47 1.54 0.05
C 0.96 0.54 0.30
C 0.70 -0.40 -0.84
C -0.38 0.03 -1.49
O -1.01 1.10 -0.93
C -0.35 1.33 0.34
H 2.17 1.92 -1.19
H 1.13 0.03 1.25
H 1.36 -1.19 -1.15
H -0.83 -0.33 -2.40
H -0.21 2.40 0.46
H -1.00 0.95 1.13
C -1.26 -1.98 1.11
O -0.76 -1.54 2.11
H -2.10 -1.48 0.60
H -0.90 -2.92 0.65

20
CC(N)=O and C1=CCC=C1, interaction energy -5.4 kcal/mol
C -2.15 -1.71 2.08
C -1.63 -0.75 1.04
N -0.58 0.02 1.42
O -2.12 -0.68 -0.07
H -1.80 -1.48 3.09
H -3.24 -1.68 2.07
H -1.84 -2.71 1.82
H -0.13 -0.13 2.30
H -0.12 0.60 0.74
C 1.69 1.80 -0.65
C 0.57 1.75 -1.40
C 0.42 0.38 -1.99
C 1.63 -0.34 -1.47
C 2.35 0.50 -0.69
H 2.05 2.66 -0.10
H -0.13 2.56 -1.56
H 0.40 0.41 -3.08
H -0.51 -0.09 -1.67
H 1.86 -1.37 -1.69
H 3.27 0.25 -0.18

13
SC1CC1 and C#N, interaction energy -3.8 kcal/mol
S -0.60 -1.22 1.05
C -0.26 -0.17 -0.34
C -1.30 0.03 -1.40
C -1.04 1.11 -0.40
H -0.41 -2.40 0.44
H 0.78 -0.13 -0.65
H -2.22 -0.53 -1.30
H -0.95 0.17 -2.41
H -0.51 1.99 -0.73
H -1.78 1.27 0.36
C 2.74 -0.05 1.80
N 3.76 0.49 1.73
H 1.80 -0.55 1.85